## Geometry and vibrations of O=C(Cc1ccncc1)SCc1ccc(F)cc1, C14H12FNOS (computed, gas phase, Å, at the energy minimum)

Harmonic vibrations (cm^-1): 11, 30, 39, 49, 63, 114, 120, 157, 210, 226, 300, 315, 346, 382, 385, 418, 424, 470, 486, 504, 515, 540, 635, 642, 677, 690, 697, 746, 760, 769, 812, 826, 845, 853, 856, 883, 886, 948, 958, 973, 979, 1004, 1008, 1035, 1064, 1093, 1110, 1111, 1174, 1178, 1206, 1225, 1227, 1244, 1263, 1265, 1270, 1299, 1322, 1340, 1371, 1445, 1446, 1464, 1475, 1530, 1552, 1610, 1643, 1644, 1658, 1742, 3063, 3074, 3126, 3137, 3170, 3171, 3180, 3192, 3194, 3197, 3216, 3217
Zero-point energy: 601 kJ/mol
Entropy at 298.15 K (vibrations below 60 cm^-1 counted as 60): 531.0 J/(mol K)
Rotational constants (GHz): 0.470, 0.398, 0.269

30
O=C(Cc1ccncc1)SCc1ccc(F)cc1
O 0.614 -0.361 -2.615
C 0.528 -1.322 -1.892
C 1.709 -1.921 -1.159
C 1.749 -1.290 0.213
C 1.622 -2.050 1.370
C 1.606 -1.406 2.602
N 1.695 -0.083 2.751
C 1.814 0.639 1.633
C 1.849 0.092 0.357
S -1.023 -2.070 -1.456
C -2.100 -0.653 -1.824
C -1.820 0.500 -0.902
C -1.303 1.692 -1.401
C -1.005 2.752 -0.550
C -1.224 2.591 0.804
F -0.924 3.604 1.635
C -1.734 1.420 1.338
C -2.030 0.376 0.473
H 2.608 -1.690 -1.727
H 1.597 -3.002 -1.071
H 1.527 -3.126 1.318
H 1.511 -1.982 3.514
H 1.876 1.712 1.765
H 1.927 0.735 -0.509
H -3.111 -1.037 -1.697
H -1.958 -0.373 -2.865
H -1.113 1.788 -2.461
H -0.601 3.682 -0.923
H -1.878 1.334 2.404
H -2.409 -0.554 0.875